## Conformers, computed (gas phase, atoms numbered as in the SMILES, hydrogens last, ±0.4 kJ/mol)

### c1nncn1CS[C@@H]1CCN[C@H]2OCCCC[C@@H]21

conformer,shape,ΔE (kJ/mol)
1,C4-N5-C6-S7 -60°; N5-C6-S7-C8 -60°; C6-S7-C8-C9 -76°; S7 on C8 axial; O13 on C12 equatorial; C17 on C18 equatorial,0.00
2,C4-N5-C6-S7 -109°; N5-C6-S7-C8 64°; C6-S7-C8-C9 -91°; S7 on C8 axial; O13 on C12 equatorial; C17 on C18 equatorial,0.41
3,C4-N5-C6-S7 -63°; N5-C6-S7-C8 -66°; C6-S7-C8-C9 -84°; S7 on C8 axial; O13 on C12 equatorial; C17 on C18 equatorial,7.66
4,C4-N5-C6-S7 63°; N5-C6-S7-C8 63°; C6-S7-C8-C9 -91°; S7 on C8 axial; O13 on C12 equatorial; C17 on C18 equatorial,8.38
5,C4-N5-C6-S7 -120°; N5-C6-S7-C8 56°; C6-S7-C8-C9 -148°; S7 on C8 axial; O13 on C12 equatorial; C17 on C18 equatorial,12.34

### c1nncn1CS[C@@H]1CCN[C@H]2OCCCC[C@H]21

conformer,shape,ΔE (kJ/mol)
1,C4-N5-C6-S7 109°; N5-C6-S7-C8 -68°; C6-S7-C8-C9 -93°; S7 on C8 equatorial; O13 on C12 axial; C17 on C18 equatorial,0.00
2,C4-N5-C6-S7 66°; N5-C6-S7-C8 61°; C6-S7-C8-C9 -93°; S7 on C8 equatorial; O13 on C12 axial; C17 on C18 equatorial,1.73
3,C4-N5-C6-S7 120°; N5-C6-S7-C8 -65°; C6-S7-C8-C9 79°; S7 on C8 equatorial; O13 on C12 axial; C17 on C18 equatorial,3.63
4,C4-N5-C6-S7 -120°; N5-C6-S7-C8 58°; C6-S7-C8-C9 -139°; S7 on C8 equatorial; O13 on C12 axial; C17 on C18 equatorial,4.85
5,C4-N5-C6-S7 107°; N5-C6-S7-C8 -62°; C6-S7-C8-C9 -69°,5.92